## Bonds broken and formed (computed, isolated molecules, 298.15 K, bond dissociation enthalpies in kJ/mol, ±1.9 kJ/mol)

C#CCN=C=O + CCl -> CCN=C=O + C#CCl
Broken: C-C in C#CCN=C=O 478, C-Cl in CCl 350
Formed: C-C in CCN=C=O 352, C-Cl in C#CCl 459
ΔH = 828 - 811 = 17 kJ/mol

C=C(C)CN=C=O + ClCl -> C=C(C)Cl + O=C=NCCl
Broken: C-C in C=C(C)CN=C=O 386, Cl-Cl in ClCl 242
Formed: C-Cl in C=C(C)Cl 393, C-Cl in O=C=NCCl 319
ΔH = 628 - 712 = -84 kJ/mol

CC(=O)CN=C=O + Br -> CBr + O=C=NCC=O
Broken: C-C in CC(=O)CN=C=O 362, Br-H in Br 365
Formed: C-Br in CBr 294, C-H in O=C=NCC=O 379
ΔH = 727 - 673 = 54 kJ/mol